## Bonds broken and formed (computed, isolated molecules, 298.15 K, bond dissociation enthalpies in kcal/mol, from a machine-learned potential, ±0.5 kcal/mol)

O=C(O)C1NC1NO + hydrogen ([H][H]) → hydroxylamine (NO) + O=C(O)C1CN1
Broken: N-C in O=C(O)C1NC1NO 78.0, H-H in hydrogen ([H][H]) 104.1
Formed: N-H in hydroxylamine (NO) 84.8, C-H in O=C(O)C1CN1 105.2
ΔH = 182.1 - 190.0 = -7.9 kcal/mol

O=C1CC(S)CCN1S + chloromethane (CCl) → CSN1CCC(S)CC1=O + hydrogen chloride (Cl)
Broken: S-H in O=C1CC(S)CCN1S 76.0, C-Cl in chloromethane (CCl) 83.6
Formed: S-C in CSN1CCC(S)CC1=O 65.9, H-Cl in hydrogen chloride (Cl) 103.0
ΔH = 159.6 - 168.9 = -9.3 kcal/mol